Electron affinities of radicals (calculated, gas phase, 298.15 K, from a machine-learned potential, ±0.02 eV)

radical: anion | electron affinity (eV)
CC(C)CC(C)C[O]: CC(C)CC(C)C[O-] | 1.936
CP(C)C1CCC1[S]: CP(C)C1CCC1[S-] | 2.276